**Isomers, calculated (isolated molecules, 298.15 K)**

**C10H9FO2 (±0.6 kcal/mol)**

isomer	enthalpy above the lowest of these (kcal/mol)
COc1ccc(C(=C=O)CF)cc1	43.7
O=CCCC(=O)c1ccc(F)cc1	17.4
C=Cc1cccc(C(=O)OCF)c1	16.4
CC(=O)c1cccc(C(=O)CF)c1	16.3
O=C(O)C/C=C/c1ccc(F)cc1	9.3
O=C(O)c1cccc(/C=C/CF)c1	9.3
O=C(O)C/C=C/c1cccc(F)c1	9.1
Cc1ccc(C(=O)CC(=O)F)cc1	0.9
O=C1O[C@@H](F)C[C@@H]1c1ccccc1	0.0

**C7H13F3O2SSi (±0.6 kcal/mol)**

isomer	enthalpy above the lowest of these (kcal/mol)
C[Si](C)(C)COC(=S)COC(F)(F)F	17.6
C[Si](C)(C)CC(=S)OCOC(F)(F)F	7.2
C[Si](C)(C)CSC(=O)COC(F)(F)F	0.0

**C6H15N3 (±0.19 kcal/mol)**

isomer	enthalpy above the lowest of these (kcal/mol)
NN[C@H]1CC[C@@H](N)CC1	0.9
NN[C@H]1CC[C@H](N)CC1	0.0